# Bonds broken and formed, calculated (gas phase, 298.15 K, bond dissociation enthalpies in kJ/mol, from a machine-learned potential, ±2 kJ/mol)

NC(=O)c1cc(S)cc(CO)c1 + hydrogen chloride, Cl → NCl + O=Cc1cc(S)cc(CO)c1
Broken: N-C in NC(=O)c1cc(S)cc(CO)c1 413, Cl-H in hydrogen chloride, Cl 431
Formed: N-Cl in NCl 256, C-H in O=Cc1cc(S)cc(CO)c1 382
ΔH = 844 - 638 = 206 kJ/mol